# Weakest bonds of unstable molecules, calculated (gas phase, 298.15 K, machine-learned potential, ±0.5 kcal/mol)

| molecule | weakest bond | bond dissociation enthalpy (kcal/mol) |
| --- | --- | --- |
| O=CC=CCOO | O-O | 44.1 |
| OOCc1ccco1 | O-O | 45.4 |
| CC(=O)OOC(C)=O | O-O | 34.7 |
| CC(=O)OOCc1ccc(C#N)cc1 | O-O | 36.7 |
| O=[N+]([O-])Oc1ccc(Cc2ccccc2)cc1 | N-O | 16.9 |
| OOCc1ccccc1 | O-O | 44.7 |
| COOC(C)CCS | O-O | 39.0 |
| CC(=O)NCC(O)CN[N+](=O)[O-] | N-N | 53.3 |
| CC(CCc1ccccc1)N[N+](=O)[O-] | N-N | 51.3 |